Relaxed molecules, calculated positions (Å). Atoms in the order of the SMILES, hydrogens last

26
C10H14N2
C 1.719 0.353 2.980
C 2.205 -0.606 1.900
N 1.137 -1.170 1.091
C 0.253 -2.103 1.747
C 0.617 -0.378 0.102
C -0.626 -0.446 -0.420
C -1.078 0.379 -1.533
C -0.223 1.107 -2.370
C -0.757 1.884 -3.385
N -2.063 1.990 -3.651
C -2.877 1.281 -2.864
C -2.443 0.481 -1.817
H 2.563 0.753 3.541
H 1.056 -0.151 3.682
H 1.176 1.186 2.535
H 2.756 -1.433 2.350
H 2.890 -0.092 1.225
H -0.558 -1.605 2.291
H 0.830 -2.703 2.448
H -0.192 -2.766 1.006
H 1.324 0.349 -0.281
H -1.359 -1.117 0.007
H 0.850 1.058 -2.256
H -0.097 2.449 -4.032
H -3.935 1.360 -3.080
H -3.165 -0.059 -1.219

Bonds of each atom but hydrogen, with their lengths:
C1: C2 1.524, H13 1.090, H14 1.089, H15 1.089
C2: C1 1.524, N3 1.454, H16 1.091, H17 1.090
N3: C2 1.454, C4 1.443, C5 1.370
C4: N3 1.443, H18 1.096, H19 1.088, H20 1.089
C5: N3 1.370, C6 1.350, H21 1.084
C6: C5 1.350, C7 1.457, H22 1.082
C7: C6 1.457, C8 1.401, C12 1.398
C8: C7 1.401, C9 1.385, H23 1.080
C9: C8 1.385, N10 1.337, H24 1.083
N10: C9 1.337, C11 1.336
C11: N10 1.336, C12 1.387, H25 1.083
C12: C7 1.398, C11 1.387, H26 1.082

Double bond: C5=C6
Aromatic bonds: C7:C8, C7:C12, C8:C9, C9:N10, N10:C11, C11:C12

C5=C6 E: N3 and C7 on opposite sides

SMILES: CCN(C)/C=C/c1ccncc1

12
C6H3NO2
N -2.439 -0.765 2.650
C -1.654 -0.516 1.838
C -0.700 -0.216 0.810
C -0.934 -0.424 -0.497
C 0.089 -0.092 -1.495
O -0.075 -0.261 -2.690
C 1.308 0.456 -0.906
C 1.421 0.614 0.421
O 0.450 0.293 1.312
H -1.878 -0.835 -0.818
H 2.126 0.736 -1.551
H 2.287 1.010 0.925

Bonds of each atom but hydrogen, with their lengths:
N1: C2 1.157
C2: N1 1.157, C3 1.434
C3: C2 1.434, C4 1.344, O9 1.354
C4: C3 1.344, C5 1.467, H10 1.078
C5: C4 1.467, O6 1.218, C7 1.461
O6: C5 1.218
C7: C5 1.461, C8 1.341, H11 1.079
C8: C7 1.341, O9 1.356, H12 1.077
O9: C3 1.354, C8 1.356

Double bond: C5=O6
Triple bond: N1#C2
Aromatic bonds: C3:C4, C3:O9, C4:C5, C5:C7, C7:C8, C8:O9

SMILES: N#Cc1cc(=O)cco1